Computed conformers (gas phase, atoms numbered as in the SMILES, hydrogens last, ±0.1 kcal/mol)

**N#C[C@](N)(Cc1cccs1)C1CC1**

conformer,shape,ΔE (kcal/mol)
1,C2-C3-N4-H14 63°; C2-C3-C5-C6 63°; C3-C5-C6-C7 -85°; C2-C3-C11-C12 -38°,0.00
2,C2-C3-N4-H14 64°; C2-C3-C5-C6 -62°; C3-C5-C6-C7 79°; C2-C3-C11-C12 -40°,0.58
3,C2-C3-N4-H14 -55°; C2-C3-C5-C6 -66°; C3-C5-C6-C7 -101°; C2-C3-C11-C12 33°,1.33
4,C2-C3-N4-H14 -49°; C2-C3-C5-C6 -171°; C3-C5-C6-C7 -75°; C2-C3-C11-C12 37°,1.54
5,C2-C3-N4-H14 50°; C2-C3-C5-C6 -63°; C3-C5-C6-C7 80°; C2-C3-C11-C12 -166°,1.66

**N#C[C@](N)(Cc1cccs1)Oc1ccccc1**

conformer,shape,ΔE (kcal/mol)
1,C2-C3-N4-H18 -173°; C2-C3-C5-C6 173°; C3-C5-C6-C7 -106°; C2-C3-O11-C12 -82°; C3-O11-C12-C13 46°,0.00
2,C2-C3-N4-H18 -177°; C2-C3-C5-C6 175°; C3-C5-C6-C7 76°; C2-C3-O11-C12 -78°; C3-O11-C12-C13 -101°,0.17
3,C2-C3-N4-H18 -180°; C2-C3-C5-C6 178°; C3-C5-C6-C7 90°; C2-C3-O11-C12 70°; C3-O11-C12-C13 153°,1.49
4,C2-C3-N4-H18 -72°; C2-C3-C5-C6 63°; C3-C5-C6-C7 -83°; C2-C3-O11-C12 -69°; C3-O11-C12-C13 91°,1.59
5,C2-C3-N4-H18 -179°; C2-C3-C5-C6 -61°; C3-C5-C6-C7 89°; C2-C3-O11-C12 -66°; C3-O11-C12-C13 -97°,1.59

**N#C[C@](N)(Cc1cccs1)c1ccc(Cl)cc1**

conformer,shape,ΔE (kcal/mol)
1,C2-C3-N4-H18 61°; C2-C3-C5-C6 -64°; C3-C5-C6-C7 82°; C2-C3-C11-C12 19°,0.00
2,C2-C3-N4-H18 59°; C2-C3-C5-C6 62°; C3-C5-C6-C7 -82°; C2-C3-C11-C12 -160°,0.00
3,C2-C3-N4-H18 -54°; C2-C3-C5-C6 -172°; C3-C5-C6-C7 105°; C2-C3-C11-C12 28°,1.05
4,C2-C3-N4-H18 64°; C2-C3-C5-C6 -171°; C3-C5-C6-C7 -78°; C2-C3-C11-C12 -153°,1.20
5,C2-C3-N4-H18 -171°; C2-C3-C5-C6 -179°; C3-C5-C6-C7 87°; C2-C3-C11-C12 -144°,2.37